Computed binding of pairs of molecules (isolated molecules, best geometry found, against the relaxed molecules far apart, ±0.1 kcal/mol)

| pair | interaction energy (kcal/mol) |
| --- | --- |
| C[P@@H]F with pyridine, c1ccncc1 | -5.7 |